Relaxed molecules: computed positions (Å); atoms in no particular order

Positions:
C1 -0.470 -0.116 -3.294
H2 1.139 -1.093 2.139
H3 -0.508 -1.351 1.598
C4 0.952 -2.551 0.561
H5 1.070 3.467 2.233
H6 -3.483 -0.467 -1.793
H7 0.039 2.552 3.354
H8 -2.471 -0.315 -4.049
H9 1.689 0.035 0.014
H10 0.335 -2.750 -0.316
H11 1.789 2.658 3.642
C12 1.023 2.583 2.876
H13 -0.683 1.203 1.511
H14 0.384 2.101 0.418
C15 -1.609 -0.285 -0.769
C16 0.526 -1.264 1.253
C17 0.650 -0.039 0.347
O18 1.270 1.406 2.145
C19 0.336 1.245 1.100
H20 1.989 -2.485 0.230
C21 0.330 -0.047 -2.157
H22 1.401 0.069 -2.260
H23 -0.019 -0.051 -4.274
C24 -2.413 -0.350 -1.901
C25 -1.846 -0.266 -3.168
C26 -0.225 -0.130 -0.881
H27 0.869 -3.404 1.232
H28 -2.064 -0.358 0.210

Bonds of each atom but hydrogen, with their lengths:
C1: C21 1.392, H23 1.081, C25 1.390
C4: H10 1.091, C16 1.522, H20 1.091, H27 1.088
C12: H5 1.094, H7 1.094, H11 1.086, O18 1.407
C15: C24 1.390, C26 1.397, H28 1.082
C16: H2 1.091, H3 1.094, C4 1.522, C17 1.529
C17: H9 1.094, C16 1.529, C19 1.521, C26 1.511
O18: C12 1.407, C19 1.411
C19: H13 1.100, H14 1.096, C17 1.521, O18 1.411
C21: C1 1.392, H22 1.082, C26 1.394
C24: H6 1.082, C15 1.390, C25 1.391
C25: C1 1.390, H8 1.081, C24 1.391
C26: C15 1.397, C17 1.511, C21 1.394

Aromatic bonds: C1:C21, C1:C25, C15:C24, C15:C26, C21:C26, C24:C25

C17 [C@H]: H9, C19, C26 anticlockwise seen from C16

SMILES: CC[C@H](COC)c1ccccc1

Atoms in the order of the SMILES: C4, C16, C17, C19, O18, C12, C26, C21, C1, C25, C24, C15

Positions:
O1 1.628 0.060 -2.529
H2 -0.781 1.951 2.018
H3 2.625 1.000 -0.507
H4 -1.092 -3.979 0.262
C5 -1.081 -3.134 -0.413
C6 -0.305 2.632 2.723
H7 1.228 -0.554 -3.151
C8 1.766 0.392 -0.253
C9 1.150 -0.222 -1.286
H10 -4.042 -3.528 -1.745
H11 -0.856 3.571 2.755
H12 2.121 0.852 3.064
C13 -2.111 -1.868 -2.183
H14 -3.333 -4.391 -0.507
C15 -1.041 -0.987 -2.162
P16 1.433 3.010 2.279
H17 0.776 -2.383 0.324
H18 0.710 4.523 0.554
H19 -2.925 -1.713 -2.877
C20 0.012 -1.152 -1.256
C21 1.184 3.542 0.537
C22 -2.143 -2.955 -1.307
C23 -0.027 -2.242 -0.384
C24 2.122 1.293 2.067
O25 0.357 -0.204 1.575
C26 1.326 0.406 1.146
H27 3.155 1.404 1.733
N28 -3.181 -3.878 -1.359
H29 -0.339 2.184 3.715
H30 -1.043 -0.137 -2.833
H31 2.148 3.648 0.039
H32 0.561 2.858 -0.037

Bonds of each atom but hydrogen, with their lengths:
O1: H7 0.961, C9 1.361
C5: H4 1.082, C22 1.400, C23 1.381
C6: H2 1.090, H11 1.089, P16 1.833, H29 1.089
C8: H3 1.083, C9 1.350, C26 1.467
C9: O1 1.361, C8 1.350, C20 1.470
C13: C15 1.386, H19 1.081, C22 1.396
C15: C13 1.386, C20 1.399, H30 1.083
P16: C6 1.833, C21 1.838, C24 1.862
C20: C9 1.470, C15 1.399, C23 1.396
C21: P16 1.838, H18 1.090, H31 1.090, H32 1.089
C22: C5 1.400, C13 1.396, N28 1.390
C23: C5 1.381, H17 1.080, C20 1.396
C24: H12 1.090, P16 1.862, C26 1.506, H27 1.091
O25: C26 1.223
C26: C8 1.467, C24 1.506, O25 1.223
N28: H10 1.006, H14 1.006, C22 1.390

Double bonds: C8=C9, O25=C26
Aromatic bonds: C5:C22, C5:C23, C13:C15, C13:C22, C15:C20, C20:C23

C8=C9 E: C26 and O1 on opposite sides

SMILES: CP(C)CC(=O)/C=C(/O)c1ccc(N)cc1

Atoms in the order of the SMILES: C6, P16, C21, C24, C26, O25, C8, C9, O1, C20, C23, C5, C22, N28, C13, C15

Positions:
C1 -2.053 0.844 0.563
F2 1.847 -2.318 -1.802
H3 -3.910 1.420 -0.337
H4 1.008 -0.065 -1.138
H5 2.621 0.630 -0.883
C6 -3.150 0.655 -0.270
C7 1.293 0.829 0.806
O8 0.521 2.979 1.429
H9 -4.123 -0.661 -1.658
H10 -1.968 1.752 1.147
C11 -1.060 -0.131 0.666
H12 -0.122 0.676 2.412
H13 -0.436 -2.073 0.000
O14 0.872 2.621 -0.753
H15 -2.379 -2.411 -1.480
C16 1.804 0.088 -0.412
O17 2.281 -1.185 0.063
C18 0.149 0.093 1.534
H19 0.543 -0.862 1.877
C20 2.764 -1.996 -0.882
C21 -3.270 -0.514 -1.011
F22 3.796 -1.461 -1.543
C23 -1.194 -1.305 -0.077
H24 0.285 3.842 1.067
C25 0.881 2.215 0.378
F26 3.176 -3.111 -0.303
H27 2.114 0.948 1.518
C28 -2.290 -1.495 -0.911

Bonds of each atom but hydrogen, with their lengths:
C1: C6 1.390, H10 1.083, C11 1.395
F2: C20 1.338
C6: C1 1.390, H3 1.080, C21 1.389
C7: C16 1.515, C18 1.543, C25 1.508, H27 1.093
O8: H24 0.965, C25 1.348
C11: C1 1.395, C18 1.505, C23 1.396
O14: C25 1.202
C16: H4 1.088, H5 1.088, C7 1.515, O17 1.440
O17: C16 1.440, C20 1.336
C18: C7 1.543, C11 1.505, H12 1.088, H19 1.089
C20: F2 1.338, O17 1.336, F22 1.337, F26 1.322
C21: C6 1.389, H9 1.081, C28 1.390
F22: C20 1.337
C23: C11 1.396, H13 1.082, C28 1.390
C25: C7 1.508, O8 1.348, O14 1.202
F26: C20 1.322
C28: H15 1.082, C21 1.390, C23 1.390

Double bond: O14=C25
Aromatic bonds: C1:C6, C1:C11, C6:C21, C11:C23, C21:C28, C23:C28

C7 [C@H]: H27, C16, C18 anticlockwise seen from C25

SMILES: O=C(O)[C@H](COC(F)(F)F)Cc1ccccc1

Atoms in the order of the SMILES: O14, C25, O8, C7, C16, O17, C20, F2, F22, F26, C18, C11, C23, C28, C21, C6, C1

Positions:
C1 -2.896 -2.367 2.298
C2 1.592 -0.441 -0.862
C3 -1.925 -0.404 -0.814
C4 1.452 2.189 -0.012
H5 -2.865 -0.343 1.790
H6 1.388 3.216 0.323
N7 -2.833 -3.218 3.078
H8 3.727 3.025 0.886
H9 -1.085 0.249 -2.643
C10 -2.951 -1.307 1.293
C11 -0.766 -0.339 -1.785
C12 0.429 0.284 -1.104
C13 0.376 1.608 -0.666
C14 2.619 1.458 0.223
H15 -1.909 -2.444 -0.228
H16 -3.925 -1.325 0.808
H17 1.659 -1.471 -1.192
C18 2.675 0.132 -0.209
H19 4.573 1.599 0.756
H20 -0.858 -1.424 0.724
N21 3.678 2.021 0.934
H22 -0.510 -1.346 -2.120
O23 -2.851 0.376 -0.866
H24 3.570 -0.451 -0.030
C25 -1.844 -1.468 0.259
H26 -0.521 2.190 -0.837

Bonds of each atom but hydrogen, with their lengths:
C1: N7 1.156, C10 1.462
C2: C12 1.392, H17 1.084, C18 1.388
C3: C11 1.513, O23 1.212, C25 1.513
C4: H6 1.082, C13 1.387, C14 1.397
N7: C1 1.156
C10: C1 1.462, H5 1.088, H16 1.088, C25 1.523
C11: C3 1.513, H9 1.088, C12 1.510, H22 1.092
C12: C2 1.392, C11 1.510, C13 1.396
C13: C4 1.387, C12 1.396, H26 1.083
C14: C4 1.397, C18 1.396, N21 1.394
C18: C2 1.388, C14 1.396, H24 1.083
N21: H8 1.006, C14 1.394, H19 1.005
O23: C3 1.212
C25: C3 1.513, C10 1.523, H15 1.093, H20 1.091

Double bond: C3=O23
Triple bond: C1#N7
Aromatic bonds: C2:C12, C2:C18, C4:C13, C4:C14, C12:C13, C14:C18

SMILES: N#CCCC(=O)Cc1ccc(N)cc1

Atoms in the order of the SMILES: N7, C1, C10, C25, C3, O23, C11, C12, C2, C18, C14, N21, C4, C13

Positions:
C1 -0.582 2.660 1.450
C2 1.880 0.025 -0.751
H3 1.066 2.917 2.787
H4 -0.001 -2.775 0.655
C5 1.519 1.574 1.158
N6 -3.271 -0.204 -0.975
H7 -0.649 0.777 -1.329
H8 -2.087 -3.106 -0.709
C9 0.230 -1.857 -1.212
C10 -0.272 1.225 -0.421
C11 -1.965 -2.267 -0.028
H12 2.197 -1.604 -2.026
O13 3.143 0.506 -0.876
C14 -2.712 -1.129 -0.565
H15 -2.106 2.280 -0.009
C16 -0.481 -1.945 0.131
O17 -0.188 -2.511 -2.150
C18 0.712 2.431 1.890
C19 -1.093 2.078 0.305
H20 -2.401 -2.534 0.934
H21 -0.327 -1.056 0.736
H22 2.532 1.379 1.477
C23 1.026 0.949 0.009
C24 1.507 -1.135 -1.332
F25 -1.363 3.484 2.162
H26 3.688 -0.157 -1.310

Bonds of each atom but hydrogen, with their lengths:
C1: C18 1.386, C19 1.382, F25 1.340
C2: O13 1.357, C23 1.470, C24 1.350
C5: C18 1.386, H22 1.080, C23 1.398
N6: C14 1.156
C9: C16 1.522, O17 1.217, C24 1.472
C10: H7 1.080, C19 1.389, C23 1.395
C11: H8 1.087, C14 1.463, C16 1.527, H20 1.089
O13: C2 1.357, H26 0.962
C14: N6 1.156, C11 1.463
C16: H4 1.093, C9 1.522, C11 1.527, H21 1.086
O17: C9 1.217
C18: C1 1.386, H3 1.080, C5 1.386
C19: C1 1.382, C10 1.389, H15 1.080
C23: C2 1.470, C5 1.398, C10 1.395
C24: C2 1.350, C9 1.472, H12 1.085
F25: C1 1.340

Double bonds: C2=C24, C9=O17
Triple bond: N6#C14
Aromatic bonds: C1:C18, C1:C19, C5:C18, C5:C23, C10:C19, C10:C23

C24=C2 E: C9 and O13 on opposite sides

SMILES: N#CCCC(=O)/C=C(/O)c1ccc(F)cc1

Atoms in the order of the SMILES: N6, C14, C11, C16, C9, O17, C24, C2, O13, C23, C10, C19, C1, F25, C18, C5

Positions:
C1 0.127 1.950 0.657
H2 1.577 -2.185 1.002
O3 -2.492 -0.157 -0.244
H4 0.273 3.001 0.871
H5 2.985 -2.605 -1.005
C6 -1.277 0.290 0.081
C7 1.178 1.056 0.711
N8 -0.346 -0.665 0.102
C9 1.942 -1.343 0.413
C10 0.887 -0.278 0.421
H11 1.336 -2.180 -1.480
H12 2.846 -0.966 0.891
C13 -3.540 0.810 -0.268
C14 2.244 -1.808 -1.010
N15 -1.119 1.583 0.340
H16 -4.430 0.256 -0.546
H17 2.629 -0.987 -1.613
H18 -3.331 1.589 -0.998
H19 -3.666 1.268 0.710
H20 2.177 1.371 0.970

Bonds of each atom but hydrogen, with their lengths:
C1: H4 1.082, C7 1.381, N15 1.337
O3: C6 1.335, C13 1.426
C6: O3 1.335, N8 1.334, N15 1.328
C7: C1 1.381, C10 1.396, H20 1.079
N8: C6 1.334, C10 1.331
C9: H2 1.090, C10 1.499, H12 1.090, C14 1.527
C10: C7 1.396, N8 1.331, C9 1.499
C13: O3 1.426, H16 1.085, H18 1.088, H19 1.087
C14: H5 1.088, C9 1.527, H11 1.088, H17 1.089
N15: C1 1.337, C6 1.328

Aromatic bonds: C1:C7, C1:N15, C6:N8, C6:N15, C7:C10, N8:C10

SMILES: CCc1ccnc(OC)n1

Atoms in the order of the SMILES: C14, C9, C10, C7, C1, N15, C6, O3, C13, N8